Computed enthalpies of isomers of C15H17NO2 (gas phase, 298.15 K, ±0.3 kcal/mol)

| isomer | enthalpy above the lowest of these (kcal/mol) |
| --- | --- |
| C=C[C@H](CCO)OC/C=C\c1ccc(C#N)cc1 | 0.0 |
| C=C[C@H](CCO)OC/C=C/c1ccc(C#N)cc1 | 0.1 |